Enthalpies of isomers, computed (gas phase, 298.15 K):

C5H8O3S (±1.7 kJ/mol)

isomer	relative enthalpy (kJ/mol)
CC(=O)OCOC(C)=S	0.0
COC(=O)CC(=S)OC	31.5
CC(=O)CC(=S)OCO	35.6
CC(=O)COC(=S)CO	61.8
O=CCC(=S)OCCO	83.0
COCC(=S)OCC=O	151.4

C12H16N4O (±1.1 kJ/mol)

isomer	relative enthalpy (kJ/mol)
O=C(Nc1ncncn1)[C@@H]1C[C@H]2CCC[C@H]2C1	0.0
O=C(Nc1ncncn1)[C@H]1C[C@H]2CCC[C@H]2C1	1.0
O=C(Nc1ncncn1)C1C[C@@H]2CCC[C@H]2C1	35.1

C7H11Br2ClN2O (±1 kJ/mol)

isomer	relative enthalpy (kJ/mol)
N[C@@H](C=O)[C@@]1(Cl)CCCNC1(Br)Br	0.0
N[C@@H](C=O)[C@]1(Cl)CCCNC1(Br)Br	0.3

C11H19N3O2S (±1.1 kJ/mol)

isomer	relative enthalpy (kJ/mol)
CC(=O)N[C@@]12CSCC[C@@H]1CNC[C@H]2/C=N/O	0.0
CC(=O)N[C@@]12CSCC[C@@H]1CNC[C@@H]2/C=N\O	4.6
CC(=O)N[C@@]12CSCC[C@@H]1CNC[C@H]2/C=N\O	7.6
CC(=O)N[C@@]12CSCC[C@H]1CNC[C@@H]2/C=N\O	28.3

C6H7ClN2 (±0.8 kJ/mol)

isomer	relative enthalpy (kJ/mol)
N#CC/N=C/C=C/CCl	0.0
N#CC/N=C/C=C\CCl	9.3
N#CC/N=C\C=C\CCl	11.9
N#CC/N=C\C=C/CCl	22.2

C10H17ClO (±0.9 kJ/mol)

isomer	relative enthalpy (kJ/mol)
CC(=O)C[C@H]1CC[C@H](CCl)CC1	0.0
CC(=O)C[C@H]1CC[C@@H](CCl)CC1	7.0

C11H18O (±0.9 kJ/mol)

isomer	relative enthalpy (kJ/mol)
C1CC[C@@H]2O[C@@H]2[C@H]2CCC[C@@H]2C1	0.0
C1CC[C@@H]2O[C@@H]2[C@H]2CCC[C@H]2C1	4.1
C1CC[C@@H]2O[C@@H]2[C@@H]2CCC[C@H]2C1	24.7
C1CC[C@@H]2O[C@H]2[C@@H]2CCC[C@@H]2C1	28.3

C12H15N7OS (±4 kJ/mol)

isomer	relative enthalpy (kJ/mol)
O=C(CCNc1cnncn1)[C@@H]1CCCc2nnsc2N1	0.0
NNc1c(S)ccc2c1N(/C=N/c1nnno1)CCCC2	94.3